Heats of reaction, computed (isolated molecules, 298.15 K, from a machine-learned potential, ±0.7 kcal/mol)

{"reaction": "O=C1C=CCCC1 + [H][H] ⇌ O=C1CCCCC1", "reaction_enthalpy_kcal_per_mol": -25.3, "delta_g_kcal_per_mol": -16.5}
{"reaction": "O=C1C=CCCC1 + Br ⇌ O=C1CCCCC1Br", "reaction_enthalpy_kcal_per_mol": -12.4, "delta_g_kcal_per_mol": -1.5}
{"reaction": "O=C1C=CCCC1 + ClCl ⇌ O=C1C=CCC(Cl)C1 + Cl", "reaction_enthalpy_kcal_per_mol": -30.5, "delta_g_kcal_per_mol": -30.0}
{"reaction": "O=C1C=CCCC1 + CO ⇌ COC1(O)C=CCCC1", "reaction_enthalpy_kcal_per_mol": -5.7, "delta_g_kcal_per_mol": 7.5}
{"reaction": "O=C1C=CCCC1 + Cl ⇌ O=C1CCCCC1Cl", "reaction_enthalpy_kcal_per_mol": -10.0, "delta_g_kcal_per_mol": 0.9}
{"reaction": "O=C1C=CCCC1 + BrBr ⇌ O=C1CCCC(Br)C1Br", "reaction_enthalpy_kcal_per_mol": -24.4, "delta_g_kcal_per_mol": -12.8}
{"reaction": "O=C1C=CCCC1 + CN ⇌ CN=C1C=CCCC1 + O", "reaction_enthalpy_kcal_per_mol": -1.0, "delta_g_kcal_per_mol": 0.1}
{"reaction": "O=C1C=CCCC1 + Cl ⇌ O=C1CCCC(Cl)C1", "reaction_enthalpy_kcal_per_mol": -12.1, "delta_g_kcal_per_mol": -1.4}
{"reaction": "C#CCCN(C=O)CCC=C + BrBr ⇌ C#CCCN(C=O)CCC(Br)CBr", "reaction_enthalpy_kcal_per_mol": -29.3, "delta_g_kcal_per_mol": -17.3}
{"reaction": "C#CCCN(C=O)CCC=C + ClCl ⇌ C#CCCN(C=O)CC(Cl)C=C + Cl", "reaction_enthalpy_kcal_per_mol": -29.7, "delta_g_kcal_per_mol": -29.0}
{"reaction": "C#CCCN(C=O)CCC=C + Br ⇌ C#CCCN(C=O)CCCCBr", "reaction_enthalpy_kcal_per_mol": -17.7, "delta_g_kcal_per_mol": -6.0}
{"reaction": "C#CCCN(C=O)CCC=C + C ⇌ C#CC + C=CCCN(C=O)CC", "reaction_enthalpy_kcal_per_mol": 2.5, "delta_g_kcal_per_mol": 1.0}
{"reaction": "C#CCCN(C=O)CCC=C + O ⇌ C#CCCNCCC=C + O=CO", "reaction_enthalpy_kcal_per_mol": 8.1, "delta_g_kcal_per_mol": 6.6}
{"reaction": "C#CCCN(C=O)CCC=C + O ⇌ C#CCCN(C=O)CCCCO", "reaction_enthalpy_kcal_per_mol": -8.9, "delta_g_kcal_per_mol": 4.0}
{"reaction": "C#CCCN(C=O)CCC=C + Br ⇌ C#CCCN(C=O)CCC(C)Br", "reaction_enthalpy_kcal_per_mol": -18.4, "delta_g_kcal_per_mol": -7.1}
{"reaction": "C#CCCN(C=O)CCC=C + C ⇌ C#C + C=CCCN(C=O)CCC", "reaction_enthalpy_kcal_per_mol": 7.1, "delta_g_kcal_per_mol": 7.0}
{"reaction": "COC(=O)c1ccc2cc(OC)oc2c1 + ClCl ⇌ COC(=O)c1ccc2c(Cl)c(OC)oc2c1 + Cl", "reaction_enthalpy_kcal_per_mol": -24.1, "delta_g_kcal_per_mol": -24.1}
{"reaction": "COC(=O)c1ccc2cc(OC)oc2c1 + O[N+](=O)[O-] ⇌ COC(=O)c1cc2oc(OC)cc2cc1[N+](=O)[O-] + O", "reaction_enthalpy_kcal_per_mol": -23.8, "delta_g_kcal_per_mol": -22.3}
{"reaction": "COC(=O)c1ccc2cc(OC)oc2c1 + ClCl ⇌ COc1cc2ccc(C(=O)OCCl)cc2o1 + Cl", "reaction_enthalpy_kcal_per_mol": -27.1, "delta_g_kcal_per_mol": -26.6}
{"reaction": "COC(=O)c1ccc2cc(OC)oc2c1 + O[N+](=O)[O-] ⇌ COC(=O)c1ccc2cc(OC)oc2c1[N+](=O)[O-] + O", "reaction_enthalpy_kcal_per_mol": -19.9, "delta_g_kcal_per_mol": -18.5}
{"reaction": "COC(=O)c1ccc2cc(OC)oc2c1 + C ⇌ COC=O + COc1cc2ccc(C)cc2o1", "reaction_enthalpy_kcal_per_mol": 11.2, "delta_g_kcal_per_mol": 8.3}
{"reaction": "COC(=O)c1ccc2cc(OC)oc2c1 + ClCl ⇌ COC(=O)c1ccc2cc(OCCl)oc2c1 + Cl", "reaction_enthalpy_kcal_per_mol": -28.2, "delta_g_kcal_per_mol": -27.3}
{"reaction": "COC(=O)c1ccc2cc(OC)oc2c1 + O ⇌ CO + COc1cc2ccc(C(=O)O)cc2o1", "reaction_enthalpy_kcal_per_mol": 4.8, "delta_g_kcal_per_mol": 3.6}
{"reaction": "COC(=O)c1ccc2cc(OC)oc2c1 + ClCl ⇌ COC(=O)c1ccc2cc(OC)oc2c1Cl + Cl", "reaction_enthalpy_kcal_per_mol": -22.3, "delta_g_kcal_per_mol": -21.6}
{"reaction": "SCOCOc1ccccc1 + ClCl ⇌ SCOCOc1ccc(Cl)cc1 + Cl", "reaction_enthalpy_kcal_per_mol": -28.6, "delta_g_kcal_per_mol": -27.9}
{"reaction": "SCOCOc1ccccc1 + O[N+](=O)[O-] ⇌ O=[N+]([O-])c1ccccc1OCOCS + O", "reaction_enthalpy_kcal_per_mol": -24.7, "delta_g_kcal_per_mol": -23.3}
{"reaction": "SCOCOc1ccccc1 + ClCl ⇌ SCOCOc1ccccc1Cl + Cl", "reaction_enthalpy_kcal_per_mol": -27.5, "delta_g_kcal_per_mol": -26.7}
{"reaction": "SCOCOc1ccccc1 + O[N+](=O)[O-] ⇌ O=[N+]([O-])c1cccc(OCOCS)c1 + O", "reaction_enthalpy_kcal_per_mol": -30.5, "delta_g_kcal_per_mol": -28.9}
{"reaction": "SCOCOc1ccccc1 + ClCl ⇌ SC(Cl)OCOc1ccccc1 + Cl", "reaction_enthalpy_kcal_per_mol": -28.2, "delta_g_kcal_per_mol": -27.4}
{"reaction": "SCOCOc1ccccc1 + ClCl ⇌ SCOC(Cl)Oc1ccccc1 + Cl", "reaction_enthalpy_kcal_per_mol": -29.3, "delta_g_kcal_per_mol": -28.8}
{"reaction": "O=C(O)CC=CC(=O)C[N+](=O)[O-] + Br ⇌ O=C(O)CCC(Br)C(=O)C[N+](=O)[O-]", "reaction_enthalpy_kcal_per_mol": -15.1, "delta_g_kcal_per_mol": -3.8}
{"reaction": "O=C(O)CC=CC(=O)C[N+](=O)[O-] + ClCl ⇌ O=C(C=CC(Cl)C(=O)O)C[N+](=O)[O-] + Cl", "reaction_enthalpy_kcal_per_mol": -23.3, "delta_g_kcal_per_mol": -22.7}
{"reaction": "O=C(O)CC=CC(=O)C[N+](=O)[O-] + BrBr ⇌ O=C(O)CC(Br)C(Br)C(=O)C[N+](=O)[O-]", "reaction_enthalpy_kcal_per_mol": -23.3, "delta_g_kcal_per_mol": -10.4}
{"reaction": "O=C(O)CC=CC(=O)C[N+](=O)[O-] + CN ⇌ CN=C(C=CCC(=O)O)C[N+](=O)[O-] + O", "reaction_enthalpy_kcal_per_mol": -3.8, "delta_g_kcal_per_mol": -2.6}
{"reaction": "O=C(O)CC=CC(=O)C[N+](=O)[O-] + 3 [H][H] ⇌ NCC(=O)C=CCC(=O)O + 2 O", "reaction_enthalpy_kcal_per_mol": -108.3, "delta_g_kcal_per_mol": -105.6}
{"reaction": "O=C(O)CC=CC(=O)C[N+](=O)[O-] + CO ⇌ COC(=O)CC=CC(=O)C[N+](=O)[O-] + O", "reaction_enthalpy_kcal_per_mol": -5.2, "delta_g_kcal_per_mol": -3.9}
{"reaction": "O=C(O)CC=CC(=O)C[N+](=O)[O-] + C#N ⇌ N#CC(O)(C=CCC(=O)O)C[N+](=O)[O-]", "reaction_enthalpy_kcal_per_mol": -10.0, "delta_g_kcal_per_mol": 1.7}
{"reaction": "O=C(O)CC=CC(=O)C[N+](=O)[O-] + O ⇌ O=C(O)CCC(O)C(=O)C[N+](=O)[O-]", "reaction_enthalpy_kcal_per_mol": -11.2, "delta_g_kcal_per_mol": 1.6}
{"reaction": "CC(=O)OC1CCC(N)CC1 + C ⇌ CC + NC1CCC(OC=O)CC1", "reaction_enthalpy_kcal_per_mol": 9.8, "delta_g_kcal_per_mol": 9.6}
{"reaction": "CC(=O)OC1CCC(N)CC1 + ClCl ⇌ CC(=O)OC1CCC(N)C(Cl)C1 + Cl", "reaction_enthalpy_kcal_per_mol": -32.1, "delta_g_kcal_per_mol": -31.4}
{"reaction": "CC(=O)OC1CCC(N)CC1 + O ⇌ CC(=O)O + NC1CCC(O)CC1", "reaction_enthalpy_kcal_per_mol": 4.3, "delta_g_kcal_per_mol": 2.9}
{"reaction": "CC(=O)OC1CCC(N)CC1 + ClCl ⇌ NC1CCC(OC(=O)CCl)CC1 + Cl", "reaction_enthalpy_kcal_per_mol": -23.0, "delta_g_kcal_per_mol": -22.1}